Conformers of C#CC[C@H](O)/C=C\C=O (calculated, isolated molecules, atoms numbered as in the SMILES, hydrogens last, from a machine-learned potential, ±0.1 kcal/mol)

| conformer | shape | ΔE (kcal/mol) |
| --- | --- | --- |
| 1 | C2-C3-C4-O5 -179°; C3-C4-O5-H14 167°; C3-C4-C6-C7 -174°; C6-C7-C8-O9 -16°; hydrogen bond O5-H···O9 1.95 Å | 0.00 |
| 2 | C2-C3-C4-O5 -56°; C3-C4-O5-H14 54°; C3-C4-C6-C7 -84°; C6-C7-C8-O9 14° | 0.38 |
| 3 | C2-C3-C4-O5 59°; C3-C4-O5-H14 -48°; C3-C4-C6-C7 -85°; C6-C7-C8-O9 14° | 0.89 |
| 4 | C2-C3-C4-O5 66°; C3-C4-O5-H14 166°; C3-C4-C6-C7 -168°; C6-C7-C8-O9 -17°; hydrogen bond O5-H···O9 1.99 Å | 1.37 |
| 5 | C2-C3-C4-O5 -173°; C3-C4-O5-H14 179°; C3-C4-C6-C7 -102°; C6-C7-C8-O9 178° | 1.51 |